Computed proton affinities of C=Cc1ccc(OC(C)=O)s1 (isolated molecules, 298.15 K, from a machine-learned potential, ±2 kJ/mol)

ion formed               atom  proton affinity (kJ/mol)
C=Cc1ccc(OC(C)=[OH+])s1  O     826